Tautomers (computed, gas phase, 298.15 K, from a machine-learned potential, ±0.014 eV):

tautomer A: tautomer B, ΔH (A to B) (eV), ΔG (A to B) (eV)
Cc1nc(F)c[nH]1: Cc1ncc(F)[nH]1, 0.198, 0.204
Cc1nc(F)c[nH]1: C=C1NC=C(F)N1, 1.359, 1.387
Cc1nc(N(C)C)c[nH]1: Cc1ncc(N(C)C)[nH]1, 0.129, 0.136
Cc1nc(N(C)C)c[nH]1: C=C1NC=C(N(C)C)N1, 1.236, 1.271
Cc1nc(O)c[nH]1: C=C1NCC(=O)N1, 0.194, 0.226
Cc1nc(O)c[nH]1: CC1=NCC(O)=N1, 0.194, 0.225
Cc1nc(O)c[nH]1: CC1=NCC(=O)N1, -0.303, -0.285
Cc1nc(O)c[nH]1: C=C1N=C(O)CN1, 0.688, 0.731
Cc1nc([N+](=O)[O-])c[nH]1: C=C1N=CC([N+](=O)[O-])N1, 0.972, 0.998
Cc1nc([N+](=O)[O-])c[nH]1: CC1=NC([N+](=O)[O-])C=N1, 0.818, 0.826
Cc1nc([N+](=O)[O-])c[nH]1: C=C1N=CC(=[N+]([O-])O)N1, 1.158, 1.152
Cc1nc([N+](=O)[O-])c[nH]1: Cc1ncc([N+](=O)[O-])[nH]1, -0.010, -0.004
Cc1ncc[nH]1: C=C1NC=CN1, 1.188, 1.206
Clc1c[nH]c(-c2ccccc2)n1: Clc1cnc(-c2ccccc2)[nH]1, 0.080, 0.077
Clc1c[nH]c(Br)n1: Clc1cnc(Br)[nH]1, 0.069, 0.065
Clc1c[nH]c(C2CC2)n1: Clc1cnc(C2CC2)[nH]1, 0.090, 0.091
Clc1c[nH]c(Cl)n1: Clc1cnc(Cl)[nH]1, 0.069, 0.066
Clc1nc(Br)c[nH]1: Clc1ncc(Br)[nH]1, 0.050, 0.047
Clc1nc(C2CC2)c[nH]1: Clc1ncc(C2CC2)[nH]1, -0.048, -0.049